Vibrations of c1ccc(NC[C@@H]2C[C@@H]3CCN[C@H]3C2)cc1, C14H20N2, calculated (gas phase, harmonic)

Harmonic vibrations (cm^-1): 23, 41, 54, 76, 92, 147, 193, 225, 234, 266, 327, 375, 415, 431, 442, 499, 520, 545, 588, 610, 617, 627, 651, 703, 762, 812, 819, 830, 849, 867, 878, 888, 914, 926, 953, 974, 990, 992, 1009, 1014, 1018, 1037, 1049, 1084, 1099, 1105, 1145, 1156, 1158, 1168, 1171, 1184, 1195, 1200, 1234, 1243, 1262, 1272, 1284, 1294, 1305, 1311, 1316, 1340, 1346, 1362, 1364, 1382, 1397, 1408, 1423, 1436, 1468, 1500, 1502, 1507, 1523, 1529, 1532, 1544, 1637, 1658, 2908, 2946, 3011, 3023, 3030, 3048, 3050, 3052, 3063, 3077, 3092, 3103, 3115, 3166, 3181, 3190, 3206, 3212, 3551, 3597
Zero-point energy: 843 kJ/mol
Entropy at 298.15 K (vibrations below 60 cm^-1 counted as 60): 498.2 J/(mol K)
Rotational constants (GHz): 1.649, 0.193, 0.185